Computed enthalpies of isomers (gas phase, 298.15 K, ±1.2 kJ/mol)

**C6H11OP**

| isomer | ΔH relative to the lowest isomer listed (kJ/mol) |
| --- | --- |
| CP(C)C1=C[C@H]1CO | 151.9 |
| C=C([C@H]1CO1)P(C)C | 87.9 |
| CP(C)C1=C[C@H](O)C1 | 59.0 |
| CP(C)[C@H]1C[C@@H]1C=O | 4.0 |
| CP(C)C(=O)C1CC1 | 0.0 |

**C9H12N2**

| isomer | ΔH relative to the lowest isomer listed (kJ/mol) |
| --- | --- |
| C#CC/C=C\N(C)CCC#N | 15.0 |
| C#CC/C=C/N(C)CCC#N | 0.0 |